Interaction energies of C=C(F)[C@@H]1CO1 and ethylene (C=C), C···C (computed, isolated molecules, molecules kept rigid in the shapes that they have in contact, zero with the same shapes far apart, ±0.4 kJ/mol):

distance (Å)  interaction energy (kJ/mol)
3.08          -3.7
3.28          -9.2
3.48          -10.4
3.68          -9.7
3.88          -8.4
4.18          -6.3
4.48          -4.6
4.98          -2.7
5.48          -1.5
6.48          -0.6
7.48          -0.3
9.48          -0.1